**Computed reaction enthalpies from bond strengths (gas phase, 298.15 K, bond dissociation enthalpies in kJ/mol, ±2 kJ/mol)**

O=COc1ccon1 + OO -> O=C(O)Oc1ccon1 + O: ΔH -337 kJ/mol
  broken: C-H in O=COc1ccon1 414, O-O in OO 210
  formed: C-O in O=C(O)Oc1ccon1 465, H-O in O 496